Calculated conformers (gas phase, atoms numbered as in the SMILES, hydrogens last, from a machine-learned potential, ±0.4 kJ/mol)

OCCCCOc1cnsn1:

conformer: shape, ΔE (kJ/mol)
1: H12-O1-C2-C3 -74°; O1-C2-C3-C4 52°; C2-C3-C4-C5 63°; C3-C4-C5-O6 -164°; C4-C5-O6-C7 78°; hydrogen bond O1-H···N11 2.14 Å, 0.00
2: H12-O1-C2-C3 67°; O1-C2-C3-C4 61°; C2-C3-C4-C5 -176°; C3-C4-C5-O6 -64°; C4-C5-O6-C7 179°, 5.80
3: H12-O1-C2-C3 -179°; O1-C2-C3-C4 62°; C2-C3-C4-C5 -178°; C3-C4-C5-O6 -59°; C4-C5-O6-C7 -79°, 6.07
4: H12-O1-C2-C3 64°; O1-C2-C3-C4 -76°; C2-C3-C4-C5 74°; C3-C4-C5-O6 -76°; C4-C5-O6-C7 -176°, 6.26
5: H12-O1-C2-C3 -66°; O1-C2-C3-C4 -54°; C2-C3-C4-C5 -56°; C3-C4-C5-O6 -58°; C4-C5-O6-C7 -179°, 6.80

OCCCCc1nncs1:

1: H11-O1-C2-C3 -79°; O1-C2-C3-C4 60°; C2-C3-C4-C5 67°; C3-C4-C5-C6 -82°; C4-C5-C6-N7 -15°; hydrogen bond O1-H···N7 2.03 Å, 0.00
2: H11-O1-C2-C3 -179°; O1-C2-C3-C4 -55°; C2-C3-C4-C5 -56°; C3-C4-C5-C6 -56°; C4-C5-C6-N7 108°, 4.87
3: H11-O1-C2-C3 95°; O1-C2-C3-C4 -78°; C2-C3-C4-C5 61°; C3-C4-C5-C6 -100°; C4-C5-C6-N7 86°; hydrogen bond O1-H···N7 1.92 Å, 5.75
4: H11-O1-C2-C3 -178°; O1-C2-C3-C4 -62°; C2-C3-C4-C5 179°; C3-C4-C5-C6 -61°; C4-C5-C6-N7 116°, 7.61
5: H11-O1-C2-C3 -179°; O1-C2-C3-C4 62°; C2-C3-C4-C5 -179°; C3-C4-C5-C6 -179°; C4-C5-C6-N7 112°, 8.42